## Computed electron affinities of radicals (gas phase, 298.15 K, machine-learned potential, ±2 kJ/mol)

radical: anion; electron affinity (kJ/mol)
O=C[C]1CCCC(Cc2ccccc2)C1: O=C[C-]1CCCC(Cc2ccccc2)C1; 164
O=C[C]1CCCC(c2ccccc2)C1: O=C[C-]1CCCC(c2ccccc2)C1; 168
O=C[C]1CCCC(O)C1: O=C[C-]1CCCC(O)C1; 182
O=C[C]1CCCC(S)C1: O=C[C-]1CCCC(S)C1; 182
O=C[C]1CCCC(F)C1: O=C[C-]1CCCC(F)C1; 183
O=C[C]1CCCC(O[N+](=O)[O-])C1: O=C[C-]1CCCC(O[N+](=O)[O-])C1; 205
O=C[C]1CCCC([N+](=O)[O-])C1: O=C[C-]1CCCC([N+](=O)[O-])C1; 210
O=CC1CCCC([S])C1: O=CC1CCCC([S-])C1; 228
[O]C1CCCC(C=O)C1: O=CC1CCCC([O-])C1; 229